# Computed geometry and vibrations of c1cc(C2=NCCO2)ccn1, C8H8N2O (isolated molecules, Å, at the energy minimum)

19
c1cc(C2=NCCO2)ccn1 C8H8N2O
C -1.5434 -0.8525 0.6039
C -2.2191 -0.8020 -2.0260
H 1.8867 1.8732 2.1739
H 3.4913 0.5102 0.0059
N 1.5154 0.7746 -0.6262
H -0.3258 0.1723 -2.3728
C -0.9989 -0.2620 -1.6488
C -2.7401 -1.3679 0.1175
H 2.9310 2.1803 0.0473
H 2.7625 0.3305 2.2911
C 0.6335 0.2715 0.1384
N -3.0880 -1.3521 -1.1701
C -0.6514 -0.2881 -0.3008
H -3.4537 -1.8152 0.7969
C 2.6397 1.1499 0.2374
H -1.3120 -0.8890 1.6572
H -2.5187 -0.7958 -3.0656
O 0.8757 0.2238 1.4749
C 2.1154 0.9381 1.6659

Frequencies (harmonic, cm-1): 51, 85, 110, 155, 257, 341, 385, 446, 486, 674, 686, 694, 736, 758, 848, 857, 898, 917, 973, 990, 1006, 1008, 1012, 1031, 1088, 1099, 1116, 1124, 1227, 1236, 1257, 1259, 1300, 1353, 1365, 1400, 1442, 1510, 1531, 1536, 1606, 1647, 1710, 3062, 3074, 3112, 3141, 3178, 3181, 3219, 3223
Zero-point energy: 94.9 kcal/mol
Entropy at 298.15 K (vibrations below 60 cm^-1 counted as 60): 391.1 J/(mol K)
Rotational constants (GHz): 3.494, 0.684, 0.576